**Calculated heats of reaction (gas phase, 298.15 K, ±0.4 to 1 kcal/mol)**

reaction	type	heat of reaction (kcal/mol)	Gibbs energy of reaction (kcal/mol)
CC(C)C(C)C[N+](=O)[O-] + 3 hydrogen ([H][H]) -> CC(C)C(C)CN + 2 water (O)	reduction of the nitro group with hydrogen	-101.2	-98.0
CC(C)C(C)C[N+](=O)[O-] + chlorine (ClCl) -> CC(C)C(CCl)C[N+](=O)[O-] + hydrogen chloride (Cl)	chlorination of a saturated carbon	-27.8	-27.1
CC(C)C(C)C[N+](=O)[O-] + methane (C) -> isobutane (CC(C)C) + CCC[N+](=O)[O-]	exchange of groups with methane	2.7	0.9
CC(C)C(C)C[N+](=O)[O-] + methane (C) -> ethane (CC) + CCC(C)C[N+](=O)[O-]	exchange of groups with methane	3.4	2.0
CC(=O)CS(=O)(=O)NCC(=O)O + hydroxylamine (NO) -> CC(CS(=O)(=O)NCC(=O)O)=NO + water (O)	oxime formation	-12.2	-10.4
CC(=O)CS(=O)(=O)NCC(=O)O + methylamine (CN) -> CN=C(C)CS(=O)(=O)NCC(=O)O + water (O)	imine formation with methylamine	-0.9	-0.7
CC(=O)CS(=O)(=O)NCC(=O)O + water (O) -> CC(O)(O)CS(=O)(=O)NCC(=O)O	hydration of the carbonyl group	-9.8	2.6
CC(=O)CS(=O)(=O)NCC(=O)O + methanol (CO) -> COC(C)(O)CS(=O)(=O)NCC(=O)O	addition of methanol to the carbonyl group	-11.7	1.8
Nc1nc(=O)[nH]cc1CF + methane (C) -> fluoromethane (CF) + Cc1c[nH]c(=O)nc1N	exchange of groups with methane	5.4	3.8
Nc1nc(=O)[nH]cc1CF + nitric acid (O[N+](=O)[O-]) -> Nc1nc(=O)[nH]c([N+](=O)[O-])c1CF + water (O)	nitration of the aromatic ring with nitric acid	-20.8	-19.4
Nc1nc(=O)[nH]cc1CF + chlorine (ClCl) -> Nc1nc(=O)[nH]cc1C(F)Cl + hydrogen chloride (Cl)	chlorination of a saturated carbon	-28.6	-27.9
Nc1nc(=O)[nH]cc1CF + chlorine (ClCl) -> Nc1nc(=O)[nH]c(Cl)c1CF + hydrogen chloride (Cl)	chlorination of the aromatic ring	-27.4	-26.9
CSSCCC(=O)O -> CCSSC + carbon dioxide (O=C=O)	loss of carbon dioxide	-6.8	-18.1
CSSCCC(=O)O + chlorine (ClCl) -> CSSCC(Cl)C(=O)O + hydrogen chloride (Cl)	chlorination of a saturated carbon	-26.0	-25.9
CSSCCC(=O)O + hydrogen ([H][H]) -> methanethiol (CS) + O=C(O)CCS	cleavage of the disulfide with hydrogen	-5.0	-8.8
CSSCCC(=O)O + chlorine (ClCl) -> O=C(O)CCSSCCl + hydrogen chloride (Cl)	chlorination of a saturated carbon	-26.9	-26.7
COC(=O)N1CCC(OC(C)=O)CC1=O + water (O) -> CC(=O)OC1CCN(C(=O)O)C(=O)C1 + methanol (CO)	hydrolysis of the C(=O)-O bond	-3.3	-3.7
COC(=O)N1CCC(OC(C)=O)CC1=O + chlorine (ClCl) -> COC(=O)N1CCC(Cl)(OC(C)=O)CC1=O + hydrogen chloride (Cl)	chlorination of a saturated carbon	-28.5	-27.4
COC(=O)N1CCC(OC(C)=O)CC1=O + water (O) -> acetic acid (CC(=O)O) + COC(=O)N1CCC(O)CC1=O	hydrolysis of the C(=O)-O bond	3.7	2.0
COC(=O)N1CCC(OC(C)=O)CC1=O + methane (C) -> ethane (CC) + COC(=O)N1CCC(OC=O)CC1=O	exchange of groups with methane	10.4	10.1
CC(C)CN(N)c1nnnc(F)c1Cl + methane (C) -> ethane (CC) + CCCN(N)c1nnnc(F)c1Cl	exchange of groups with methane	4.6	3.5
CC(C)CN(N)c1nnnc(F)c1Cl + methane (C) -> isobutane (CC(C)C) + CN(N)c1nnnc(F)c1Cl	exchange of groups with methane	5.3	3.6
CC(C)CN(N)c1nnnc(F)c1Cl + chlorine (ClCl) -> CC(C)C(Cl)N(N)c1nnnc(F)c1Cl + hydrogen chloride (Cl)	chlorination of a saturated carbon	-32.1	-31.1
CC(C)CN(N)c1nnnc(F)c1Cl + chlorine (ClCl) -> CC(C)(Cl)CN(N)c1nnnc(F)c1Cl + hydrogen chloride (Cl)	chlorination of a saturated carbon	-32.2	-30.8
CC(N)(O)CF + chlorine (ClCl) -> CC(N)(O)C(F)Cl + hydrogen chloride (Cl)	chlorination of a saturated carbon	-29.8	-29.1
CC(N)(O)CF -> C=C(N)CF + water (O)	loss of water	14.8	3.2
CC(N)(O)CF + methane (C) -> CC(N)O + CCF	exchange of groups with methane	7.3	4.8
CC(N)(O)CF -> CC(N)=CF + water (O)	loss of water	13.7	2.1
C#CCNS(=O)(=O)c1cccc(CO)c1 + nitric acid (O[N+](=O)[O-]) -> C#CCNS(=O)(=O)c1cc(CO)ccc1[N+](=O)[O-] + water (O)	nitration of the aromatic ring with nitric acid	-24.8	-23.0
C#CCNS(=O)(=O)c1cccc(CO)c1 + chlorine (ClCl) -> C#CCNS(=O)(=O)c1cccc(C(O)Cl)c1 + hydrogen chloride (Cl)	chlorination of a saturated carbon	-32.1	-31.1
C#CCNS(=O)(=O)c1cccc(CO)c1 + methane (C) -> propyne (C#CC) + CNS(=O)(=O)c1cccc(CO)c1	exchange of groups with methane	0.9	-0.8
C#CCNS(=O)(=O)c1cccc(CO)c1 + methane (C) -> C#CCNS(=O)(=O)c1cccc(C)c1 + methanol (CO)	exchange of groups with methane	3.9	1.5
C#CC12CC(C(F)(F)F)C1CSCS2 + hydrogen ([H][H]) -> C=CC12CC(C(F)(F)F)C1CSCS2	hydrogenation of the C#C bond to C=C	-41.8	-32.7
C#CC12CC(C(F)(F)F)C1CSCS2 + hydrogen peroxide (OO) -> C#CC12CC(C(F)(F)F)C1CSCS2=O + water (O)	oxidation of the sulfur atom with hydrogen peroxide	-47.7	-46.5
C#CC12CC(C(F)(F)F)C1CSCS2 + chlorine (ClCl) -> C#CC12CC(C(F)(F)F)C1(Cl)CSCS2 + hydrogen chloride (Cl)	chlorination of a saturated carbon	-25.4	-24.3
C#CC12CC(C(F)(F)F)C1CSCS2 + hydrogen peroxide (OO) -> C#CC12CC(C(F)(F)F)C1CS(=O)CS2 + water (O)	oxidation of the sulfur atom with hydrogen peroxide	-50.9	-49.3
CS(=O)COP(=O)(O)O + chlorine (ClCl) -> O=S(CCl)COP(=O)(O)O + hydrogen chloride (Cl)	chlorination of a saturated carbon	-24.3	-23.6
CS(=O)COP(=O)(O)O + chlorine (ClCl) -> CS(=O)C(Cl)OP(=O)(O)O + hydrogen chloride (Cl)	chlorination of a saturated carbon	-26.9	-26.4
CS(=O)COP(=O)(O)O + water (O) -> CS(=O)CO + phosphoric acid (O=P(O)(O)O)	hydrolysis of the phosphate	5.2	3.1
NCc1cocc1Br + chlorine (ClCl) -> NCc1c(Br)coc1Cl + hydrogen chloride (Cl)	chlorination of the aromatic ring	-26.8	-26.5
NCc1cocc1Br + nitric acid (O[N+](=O)[O-]) -> NCc1c(Br)coc1[N+](=O)[O-] + water (O)	nitration of the aromatic ring with nitric acid	-25.0	-23.5
NCc1cocc1Br + chlorine (ClCl) -> NC(Cl)c1cocc1Br + hydrogen chloride (Cl)	chlorination of a saturated carbon	-32.5	-31.7
NCc1cocc1Br + methane (C) -> methylamine (CN) + Cc1cocc1Br	exchange of groups with methane	4.0	1.8
CC(=O)CC(O)C(O)Cl -> CC(=O)C=CC(O)Cl + water (O)	loss of water	14.4	3.4
CC(=O)CC(O)C(O)Cl + methanol (CO) -> COC(C)(O)CC(O)C(O)Cl	addition of methanol to the carbonyl group	-7.6	6.4
CC(=O)CC(O)C(O)Cl + water (O) -> CC(O)(O)CC(O)C(O)Cl	hydration of the carbonyl group	-4.7	7.7
CC(=O)CC(O)C(O)Cl -> CC(=O)CC(=O)C(O)Cl + hydrogen ([H][H])	loss of hydrogen from the alcohol	19.4	10.1